Computed deprotonation enthalpies (isolated molecules, 298.15 K, ±0.02 eV):

CC(C)C(Cc1ccncc1)=NO:

{"ion_formed": "CC(C)C(Cc1ccncc1)=N[O-]", "atom": "O", "deprotonation_enthalpy_ev": 15.326}

CC(C)CC(=NO)N(C)C:

{"ion_formed": "CC(C)CC(=N[O-])N(C)C", "atom": "O", "deprotonation_enthalpy_ev": 15.890}

CC(C)CC(CCO)=NO:

{"ion_formed": "CC(C)CC(CCO)=N[O-]", "atom": "O", "deprotonation_enthalpy_ev": 15.227}
{"ion_formed": "CC(C)CC(CC[O-])=NO", "atom": "O", "deprotonation_enthalpy_ev": 16.071}